Relaxed molecules: computed positions (bohr); atoms in the order of the SMILES, hydrogens last

COCCc1ccc(C#N)cc1

Bonds of each atom but hydrogen, with their lengths:
C1: O2 2.665, H13 2.051, H14 2.065, H15 2.069
O2: C1 2.665, C3 2.660
C3: O2 2.660, C4 2.870, H16 2.074, H17 2.072
C4: C3 2.870, C5 2.840, H18 2.060, H19 2.063
C5: C4 2.840, C6 2.637, C12 2.635
C6: C5 2.637, C7 2.619, H20 2.044
C7: C6 2.619, C8 2.640, H21 2.041
C8: C7 2.640, C9 2.710, C11 2.635
C9: C8 2.710, N10 2.188
N10: C9 2.188
C11: C8 2.635, C12 2.622, H22 2.041
C12: C5 2.635, C11 2.622, H23 2.045

Angles: C1–O2–C3 112°, O2–C3–C4 108°, C3–C4–C5 112°, C4–C5–C6 121°, C4–C5–C12 121°, C6–C5–C12 119°, C5–C6–C7 121°, C6–C7–C8 120°, C7–C8–C9 120°, C7–C8–C11 120°, C9–C8–C11 120°, C8–C9–N10 180°, C8–C11–C12 120°, C5–C12–C11 121°

23
COCCc1ccc(C#N)cc1
C -4.697 3.186 3.267
O -2.272 2.092 3.118
C -0.573 3.657 1.798
C 1.938 2.285 1.576
C 1.763 -0.031 -0.058
C 0.962 -2.331 0.952
C 0.736 -4.457 -0.561
C 1.318 -4.301 -3.131
C 1.094 -6.495 -4.706
N 0.911 -8.262 -5.983
C 2.117 -2.014 -4.167
C 2.332 0.098 -2.628
H -5.884 1.905 4.343
H -5.507 3.453 1.386
H -4.629 5.017 4.227
H -1.321 4.094 -0.086
H -0.319 5.444 2.815
H 2.567 1.775 3.470
H 3.324 3.593 0.787
H 0.492 -2.440 2.938
H 0.115 -6.235 0.225
H 2.569 -1.908 -6.155
H 2.964 1.869 -3.433

C=C(C)c1cc(S(C)(=O)=O)n[nH]1

Bonds of each atom but hydrogen, with their lengths:
C1: C2 2.530, H13 2.038, H14 2.044
C2: C1 2.530, C3 2.833, C4 2.762
C3: C2 2.833, H15 2.056, H16 2.060, H17 2.062
C4: C2 2.762, C5 2.613, N12 2.569
C5: C4 2.613, C6 2.653, H18 2.030
C6: C5 2.653, S7 3.320, N11 2.511
S7: C6 3.320, C8 3.328, O9 2.708, O10 2.702
C8: S7 3.328, H19 2.056, H20 2.052, H21 2.053
O9: S7 2.708
O10: S7 2.702
N11: C6 2.511, N12 2.526
N12: C4 2.569, N11 2.526, H22 1.896

Angles: C1–C2–C3 122°, C1–C2–C4 122°, C3–C2–C4 116°, C2–C4–C5 130°, C2–C4–N12 124°, C5–C4–N12 106°, C4–C5–C6 104°, C5–C6–S7 127°, C5–C6–N11 113°, S7–C6–N11 121°, C6–S7–C8 103°, C6–S7–O9 106°, C6–S7–O10 109°, C8–S7–O9 109°, C8–S7–O10 108°, O9–S7–O10 120°, C6–N11–N12 104°, C4–N12–N11 114°

22
C=C(C)c1cc(S(C)(=O)=O)n[nH]1
C -0.390 -0.336 -6.490
C 0.031 1.062 -4.424
C 0.832 3.775 -4.574
C -0.284 0.051 -1.873
C -0.287 1.265 0.441
C -0.703 -0.678 2.199
S -1.019 -0.334 5.486
C 1.155 -2.552 6.681
O -0.143 2.163 6.060
O -3.498 -1.111 6.227
N -0.915 -2.934 1.117
N -0.655 -2.436 -1.346
H -0.120 0.450 -8.351
H -1.029 -2.275 -6.396
H 1.046 4.360 -6.533
H 2.620 4.071 -3.595
H -0.570 4.994 -3.680
H -0.045 3.242 0.833
H 0.989 -2.454 8.728
H 3.045 -2.030 6.076
H 0.631 -4.414 5.992
H -0.693 -3.881 -2.573

C=C(C)[C@H]1C(=O)OC[C@H]1C(F)(F)F

Bonds of each atom but hydrogen, with their lengths:
C1: C2 2.519, H14 2.043, H15 2.043
C2: C1 2.519, C3 2.836, C4 2.865
C3: C2 2.836, H16 2.061, H17 2.054, H18 2.058
C4: C2 2.865, C5 2.887, C9 2.905, H19 2.052
C5: C4 2.887, O6 2.254, O7 2.567
O6: C5 2.254
O7: C5 2.567, C8 2.705
C8: O7 2.705, C9 2.890, H20 2.056, H21 2.050
C9: C4 2.905, C8 2.890, C10 2.844, H22 2.061
C10: C9 2.844, F11 2.521, F12 2.525, F13 2.538
F11: C10 2.521
F12: C10 2.525
F13: C10 2.538

Angles: C1–C2–C3 122°, C1–C2–C4 119°, C3–C2–C4 119°, C2–C4–C5 110°, C2–C4–C9 118°, C5–C4–C9 101°, C4–C5–O6 127°, C4–C5–O7 110°, O6–C5–O7 122°, C5–O7–C8 111°, O7–C8–C9 105°, C4–C9–C8 104°, C4–C9–C10 118°, C8–C9–C10 114°, C9–C10–F11 111°, C9–C10–F12 113°, C9–C10–F13 110°, F11–C10–F12 108°, F11–C10–F13 107°, F12–C10–F13 107°

22
C=C(C)[C@H]1C(=O)OC[C@H]1C(F)(F)F
C -2.186 -4.136 0.432
C -1.395 -2.005 -0.654
C -3.104 -0.391 -2.241
C 1.345 -1.221 -0.360
C 2.380 -0.293 -2.890
O 2.858 -1.530 -4.712
O 2.663 2.258 -2.851
C 1.920 3.294 -0.465
C 1.938 1.048 1.354
C 0.299 1.428 3.647
F 0.327 -0.599 5.146
F -2.110 1.934 3.086
F 1.161 3.388 5.009
H -4.125 -4.750 0.244
H -0.926 -5.307 1.534
H -2.398 -0.261 -4.173
H -4.992 -1.199 -2.299
H -3.255 1.522 -1.498
H 2.430 -2.867 0.211
H 0.050 4.129 -0.648
H 3.274 4.748 0.042
H 3.848 0.804 2.088

C=CC(=C)c1ccc(Cl)cc1

Bonds of each atom but hydrogen, with their lengths:
C1: C2 2.528, H12 2.043, H13 2.042
C2: C1 2.528, C3 2.764, H14 2.048
C3: C2 2.764, C4 2.534, C5 2.810
C4: C3 2.534, H15 2.046, H16 2.041
C5: C3 2.810, C6 2.636, C11 2.635
C6: C5 2.636, C7 2.626, H17 2.043
C7: C6 2.626, C8 2.624, H18 2.040
C8: C7 2.624, Cl9 3.274, C10 2.622
Cl9: C8 3.274
C10: C8 2.622, C11 2.626, H19 2.041
C11: C5 2.635, C10 2.626, H20 2.043

Angles: C1–C2–C3 125°, C2–C3–C4 121°, C2–C3–C5 118°, C4–C3–C5 121°, C3–C5–C6 121°, C3–C5–C11 121°, C6–C5–C11 119°, C5–C6–C7 121°, C6–C7–C8 119°, C7–C8–Cl9 119°, C7–C8–C10 121°, Cl9–C8–C10 119°, C8–C10–C11 119°, C5–C11–C10 121°

20
C=CC(=C)c1ccc(Cl)cc1
C 0.367 1.660 4.753
C -1.811 2.132 3.559
C -2.374 1.377 0.960
C -4.607 1.930 -0.103
C -0.405 -0.015 -0.483
C 1.374 1.291 -1.924
C 3.225 0.005 -3.272
C 3.293 -2.616 -3.163
Cl 5.594 -4.234 -4.838
C 1.553 -3.959 -1.733
C -0.285 -2.646 -0.393
H 1.891 0.657 3.833
H 0.661 2.274 6.678
H -3.302 3.142 4.534
H -6.041 2.947 0.944
H -5.033 1.380 -2.022
H 1.308 3.332 -1.991
H 4.596 1.013 -4.397
H 1.641 -5.997 -1.673
H -1.647 -3.673 0.731

COC(Cc1ccncc1)(OC)OC

Bonds of each atom but hydrogen, with their lengths:
C1: O2 2.681, H15 2.051, H16 2.056, H17 2.061
O2: C1 2.681, C3 2.620
C3: O2 2.620, C4 2.899, O11 2.660, O13 2.619
C4: C3 2.899, C5 2.840, H18 2.060, H19 2.058
C5: C4 2.840, C6 2.629, C10 2.634
C6: C5 2.629, C7 2.628, H20 2.045
C7: C6 2.628, N8 2.518, H21 2.045
N8: C7 2.518, C9 2.528
C9: N8 2.528, C10 2.623, H22 2.044
C10: C5 2.634, C9 2.623, H23 2.040
O11: C3 2.660, C12 2.679
C12: O11 2.679, H24 2.059, H25 2.052, H26 2.063
O13: C3 2.619, C14 2.696
C14: O13 2.696, H27 2.052, H28 2.057, H29 2.056

Angles: C1–O2–C3 116°, O2–C3–C4 113°, O2–C3–O11 106°, O2–C3–O13 108°, C4–C3–O11 111°, C4–C3–O13 107°, O11–C3–O13 112°, C3–C4–C5 114°, C4–C5–C6 121°, C4–C5–C10 122°, C6–C5–C10 117°, C5–C6–C7 120°, C6–C7–N8 124°, C7–N8–C9 116°, N8–C9–C10 124°, C5–C10–C9 119°, C3–O11–C12 115°, C3–O13–C14 115°

29
COC(Cc1ccncc1)(OC)OC
C 0.544 -0.707 4.500
O -1.301 -0.388 2.581
C -0.836 1.530 0.858
C 1.490 1.050 -0.805
C 1.690 -1.617 -1.761
C 3.749 -3.122 -1.124
C 3.899 -5.576 -2.051
N 2.160 -6.615 -3.547
C 0.189 -5.157 -4.162
C -0.128 -2.687 -3.338
O -0.568 3.758 2.287
C -0.160 5.985 0.855
O -2.894 1.666 -0.756
C -5.281 1.841 0.484
H -0.114 -2.269 5.655
H 0.719 0.990 5.648
H 2.380 -1.201 3.704
H 3.173 1.526 0.284
H 1.386 2.355 -2.393
H 5.238 -2.398 0.077
H 5.493 -6.761 -1.565
H -1.209 -6.014 -5.383
H -1.773 -1.616 -3.895
H -1.532 6.150 -0.671
H -0.390 7.554 2.157
H 1.747 6.042 0.070
H -6.626 2.386 -0.967
H -5.233 3.268 1.965
H -5.813 0.029 1.296

COP(=O)(OC)Oc1ccc(C=O)cc1

Bonds of each atom but hydrogen, with their lengths:
C1: O2 2.715, H16 2.056, H17 2.048, H18 2.055
O2: C1 2.715, P3 2.958
P3: O2 2.958, O4 2.754, O5 2.961, O7 2.998
O4: P3 2.754
O5: P3 2.961, C6 2.714
C6: O5 2.714, H19 2.052, H20 2.055, H21 2.049
O7: P3 2.998, C8 2.613
C8: O7 2.613, C9 2.633, C15 2.623
C9: C8 2.633, C10 2.611, H22 2.042
C10: C9 2.611, C11 2.639, H23 2.043
C11: C10 2.639, C12 2.786, C14 2.628
C12: C11 2.786, O13 2.287, H24 2.089
O13: C12 2.287
C14: C11 2.628, C15 2.628, H25 2.046
C15: C8 2.623, C14 2.628, H26 2.041

Angles: C1–O2–P3 119°, O2–P3–O4 116°, O2–P3–O5 104°, O2–P3–O7 102°, O4–P3–O5 115°, O4–P3–O7 116°, O5–P3–O7 101°, P3–O5–C6 119°, P3–O7–C8 124°, O7–C8–C9 115°, O7–C8–C15 123°, C9–C8–C15 122°, C8–C9–C10 119°, C9–C10–C11 120°, C10–C11–C12 121°, C10–C11–C14 120°, C12–C11–C14 120°, C11–C12–O13 124°, C11–C14–C15 121°, C8–C15–C14 118°

26
COP(=O)(OC)Oc1ccc(C=O)cc1
C 1.431 -6.480 -1.406
O 1.229 -3.826 -1.940
P 2.980 -1.950 -0.468
O 3.339 -2.461 2.214
O 5.454 -1.884 -2.093
C 7.669 -0.726 -1.036
O 1.751 0.693 -1.168
C -0.550 1.536 -0.261
C -1.873 3.155 -1.861
C -4.166 4.131 -1.082
C -5.140 3.481 1.283
C -7.589 4.497 2.140
O -8.903 5.912 0.914
C -3.787 1.865 2.853
C -1.468 0.880 2.107
H 3.173 -7.219 -2.209
H -0.182 -7.369 -2.301
H 1.395 -6.796 0.624
H 8.042 -1.495 0.830
H 7.408 1.309 -0.921
H 9.210 -1.161 -2.315
H -1.074 3.611 -3.684
H -5.238 5.394 -2.278
H -8.185 3.868 4.041
H -4.542 1.379 4.691
H -0.383 -0.349 3.323

O=C(/C=C(\O)c1ccc(F)cc1)C[SiH3]

Bonds of each atom but hydrogen, with their lengths:
O1: C2 2.348
C2: O1 2.348, C3 2.728, C13 2.828
C3: C2 2.728, C4 2.582, H15 2.036
C4: C3 2.582, O5 2.505, C6 2.783
O5: C4 2.505, H16 1.886
C6: C4 2.783, C7 2.639, C12 2.640
C7: C6 2.639, C8 2.620, H17 2.042
C8: C7 2.620, C9 2.616, H18 2.040
C9: C8 2.616, F10 2.531, C11 2.613
F10: C9 2.531
C11: C9 2.613, C12 2.623, H19 2.040
C12: C6 2.640, C11 2.623, H20 2.040
C13: C2 2.828, Si14 3.562, H21 2.059, H22 2.063
Si14: C13 3.562, H23 2.783, H24 2.790, H25 2.787

Angles: O1–C2–C3 122°, O1–C2–C13 120°, C3–C2–C13 118°, C2–C3–C4 121°, C3–C4–O5 122°, C3–C4–C6 124°, O5–C4–C6 114°, C4–C6–C7 122°, C4–C6–C12 119°, C7–C6–C12 119°, C6–C7–C8 121°, C7–C8–C9 119°, C8–C9–F10 119°, C8–C9–C11 122°, F10–C9–C11 119°, C9–C11–C12 119°, C6–C12–C11 121°, C2–C13–Si14 111°

25
O=C(/C=C(\O)c1ccc(F)cc1)C[SiH3]
O 5.101 1.640 2.379
C 3.212 0.470 3.137
C 0.947 0.262 1.631
C 0.818 1.361 -0.702
O 2.739 2.663 -1.644
C -1.412 1.254 -2.363
C -3.328 -0.522 -1.989
C -5.426 -0.579 -3.557
C -5.580 1.165 -5.501
F -7.606 1.121 -7.018
C -3.712 2.939 -5.939
C -1.617 2.967 -4.361
C 3.277 -0.844 5.640
Si 4.134 -4.281 5.264
H -0.663 -0.729 2.387
H 4.088 2.600 -0.328
H -3.174 -1.901 -0.491
H -6.917 -1.949 -3.305
H -3.908 4.257 -7.484
H -0.127 4.327 -4.662
H 4.689 0.062 6.833
H 1.435 -0.747 6.563
H 6.618 -4.508 4.030
H 2.200 -5.548 3.702
H 4.208 -5.479 7.779

C#CC[C@H]1C(=O)OC[C@H]1C1CC1

Bonds of each atom but hydrogen, with their lengths:
C1: C2 2.279, H13 2.006
C2: C1 2.279, C3 2.760
C3: C2 2.760, C4 2.876, H14 2.060, H15 2.058
C4: C3 2.876, C5 2.871, C9 2.895, H16 2.069
C5: C4 2.871, O6 2.259, O7 2.557
O6: C5 2.259
O7: C5 2.557, C8 2.725
C8: O7 2.725, C9 2.888, H17 2.060, H18 2.053
C9: C4 2.895, C8 2.888, C10 2.848, H19 2.059
C10: C9 2.848, C11 2.839, C12 2.835, H20 2.048
C11: C10 2.839, C12 2.844, H21 2.039, H22 2.042
C12: C10 2.835, C11 2.844, H23 2.041, H24 2.041

Angles: C1–C2–C3 178°, C2–C3–C4 112°, C3–C4–C5 112°, C3–C4–C9 118°, C5–C4–C9 102°, C4–C5–O6 128°, C4–C5–O7 109°, O6–C5–O7 123°, C5–O7–C8 110°, O7–C8–C9 105°, C4–C9–C8 100°, C4–C9–C10 113°, C8–C9–C10 111°, C9–C10–C11 119°, C9–C10–C12 120°, C11–C10–C12 60°, C10–C11–C12 60°, C10–C12–C11 60°

24
C#CC[C@H]1C(=O)OC[C@H]1C1CC1
C 2.465 -5.272 -3.025
C 2.925 -3.518 -1.645
C 3.419 -1.416 0.074
C 1.279 -1.062 1.963
C 1.920 0.869 3.988
O 3.959 1.415 4.793
O -0.238 1.963 4.816
C -2.366 0.939 3.457
C -1.271 -0.094 0.992
C -1.026 1.961 -0.964
C -3.270 2.553 -2.600
C -0.982 1.286 -3.717
H 2.096 -6.816 -4.251
H 3.692 0.314 -1.011
H 5.161 -1.755 1.117
H 0.966 -2.847 2.961
H -3.224 -0.539 4.608
H -3.707 2.468 3.173
H -2.435 -1.618 0.241
H 0.118 3.563 -0.399
H -3.620 4.502 -3.086
H -4.948 1.418 -2.341
H -1.121 -0.695 -4.190
H 0.208 2.384 -4.959